Reaction enthalpies from bond strengths, calculated (gas phase, 298.15 K, bond dissociation enthalpies in kJ/mol, from a machine-learned potential, ±2 kJ/mol):

C=C(C)CC(N)OC(C)=O + chlorine (ClCl) -> C=C(C)CC(N)OC(=O)CCl + hydrogen chloride (Cl); broken C-H in C=C(C)CC(N)OC(C)=O 412.0, Cl-Cl in chlorine (ClCl) 242.0; formed C-Cl in C=C(C)CC(N)OC(=O)CCl 321.2, H-Cl in hydrogen chloride (Cl) 431.1; ΔH 654.0 - 752.3 = -98.3 kJ/mol